# Geometry (computed, gas phase, Å, at the energy minimum)

## O=C(/C=C(/O)S)CC1CCC1, C8H12O2S

23
C8H12O2S
H -4.8988 -2.5248 0.0052
H -0.1131 0.0682 -1.8582
H 3.0109 2.7343 0.9075
C -0.0825 0.2793 -0.7843
C -0.8706 -0.8045 -0.0835
H 0.8067 1.6636 1.4099
H 2.8525 1.3643 -1.6982
H 1.5649 2.4304 -1.1020
H 3.7273 1.1354 0.6405
C -2.2562 -0.9300 -0.4763
C 1.5984 0.9711 1.1182
C 1.3395 0.4127 -0.2981
C 2.1934 1.5725 -0.8579
H -0.6206 1.2234 -0.6509
H 1.8659 -0.5348 -0.4155
S -2.7645 -3.0251 1.2434
O -4.3901 -1.8386 -0.4368
H -1.4612 -2.5696 1.3072
C -3.1258 -1.8396 0.0308
O -0.3160 -1.5149 0.7636
H -2.6357 -0.2551 -1.2300
C 2.8182 1.7271 0.5465
H 1.7578 0.2547 1.9188

Rotational constants (GHz): 2.743, 0.381, 0.347

## O=C(/C=C(\O)S)CC1CCC1, C8H12O2S

23
C8H12O2S
H -1.2915 -2.9573 0.1665
H -0.5450 -0.2609 1.3888
C 2.2147 2.3654 -0.2218
H -2.0937 0.6443 -0.3301
C 1.8295 1.1313 0.2203
H -1.3959 -2.5453 1.8907
H -1.7665 -0.7594 -1.3618
H 1.5743 1.9915 -1.9142
O 0.9782 0.5454 -1.8846
O 2.0274 2.7734 -1.4586
H -3.5478 -1.9021 -0.0185
C -2.7557 -1.3669 0.4989
S 2.9953 3.5095 0.8446
H -3.1764 -0.8571 1.3640
H 3.1132 4.4504 -0.0979
H 1.4062 -1.5163 0.5175
C 1.1827 0.2328 -0.6960
C 0.6839 -1.0883 -0.1806
C -0.6596 -0.9003 0.5108
C -1.4827 -2.1544 0.8793
H 0.5683 -1.7597 -1.0310
C -1.8626 -0.4183 -0.3309
H 2.0038 0.8424 1.2443

Rotational constants (GHz): 2.157, 0.399, 0.378